Distorted molecules, calculated forces (eV/Å, ±0.009) and positions (Å). Atoms in the order of the SMILES, hydrogens last

C(=C\C1CCC1)/C=N/c1cccs1:

Energy above the relaxed shape: 2.082 eV

atom Fx Fy Fz x y z
C1 0.621 -2.123 -0.738 -0.515 -0.402 -0.022
C2 -9.599 -8.338 0.000 -0.655 0.538 0.929
C3 2.159 -0.543 -2.391 -1.941 0.568 1.849
C4 -4.768 -2.321 0.910 -1.680 0.755 3.312
C5 -0.585 -3.623 -0.584 -2.997 1.667 3.338
C6 -0.924 -1.356 0.183 -2.795 1.855 1.828
C7 -0.086 -0.590 -0.610 0.726 -0.408 -0.818
N8 -1.889 0.521 1.323 1.006 -1.347 -1.679
C9 0.971 1.230 0.203 2.090 -1.300 -2.469
C10 -3.290 -1.598 1.552 2.456 -2.189 -3.426
C11 4.177 2.757 -0.680 3.584 -1.965 -4.070
C12 0.400 -0.653 -1.042 4.204 -0.785 -3.618
S13 0.214 0.843 0.524 3.275 -0.048 -2.428
H14 0.889 2.056 0.605 -1.166 -1.348 -0.216
H15 7.040 7.934 0.726 -0.047 1.208 0.955
H16 0.163 0.806 0.027 -2.514 -0.366 1.656
H17 -0.096 0.568 -0.490 -1.666 -0.146 3.964
H18 3.964 2.718 0.802 -0.875 1.284 3.501
H19 -0.268 1.276 1.016 -3.013 2.491 3.975
H20 1.318 1.532 0.065 -3.885 0.932 3.489
H21 -0.104 0.096 0.059 -3.662 1.839 1.174
H22 1.010 1.104 -0.432 -2.237 2.723 1.645
H23 -0.151 -0.067 -0.027 1.419 0.432 -0.660
H24 -0.804 -1.112 -0.332 1.862 -3.043 -3.542
H25 0.238 -0.744 -0.864 4.070 -2.578 -4.769
H26 -0.600 -0.374 0.197 5.139 -0.320 -3.959

CO/C(Cc1ccc(F)cc1)=N/CCF:

Energy above the relaxed shape: 0.438 eV

atom Fx Fy Fz x y z
C1 -0.845 -0.037 -0.015 -0.637 -3.302 -0.749
O2 0.182 -1.169 -0.608 -1.186 -2.052 -0.272
C3 1.027 1.164 -0.158 -0.591 -0.975 -0.769
C4 -0.610 0.553 -3.085 -1.203 0.258 -0.098
C5 1.954 0.291 2.055 -0.546 0.712 1.110
C6 -0.248 1.455 -1.208 0.076 1.954 1.214
C7 -0.009 -1.439 0.189 0.742 2.416 2.348
C8 -0.072 1.145 0.954 0.843 1.501 3.384
F9 -0.031 -0.223 -0.391 1.445 1.902 4.535
C10 0.841 0.196 0.029 0.230 0.265 3.373
C11 -1.783 -0.588 -1.633 -0.377 -0.139 2.227
N12 -1.152 -0.512 1.740 0.372 -1.040 -1.629
C13 0.255 -0.469 -1.187 1.024 0.171 -2.037
C14 -1.216 1.464 -0.585 0.550 0.477 -3.422
F15 0.922 -0.369 0.041 -0.822 0.905 -3.362
H16 0.116 0.071 -0.186 -1.222 -4.063 -0.232
H17 0.489 -0.049 0.016 0.396 -3.362 -0.466
H18 0.015 0.155 0.534 -0.734 -3.399 -1.843
H19 -0.170 -0.352 0.097 -2.255 0.069 0.078
H20 0.081 -0.513 0.984 -1.208 1.047 -0.903
H21 -0.117 -0.700 0.456 0.024 2.677 0.373
H22 0.019 0.182 -0.023 1.209 3.380 2.412
H23 0.092 -0.247 0.668 0.311 -0.402 4.194
H24 0.363 0.265 0.229 -0.872 -1.114 2.158
H25 -0.169 -0.135 0.287 2.105 0.006 -2.140
H26 -0.133 0.418 0.470 0.879 1.034 -1.415
H27 0.124 0.005 0.244 1.073 1.311 -3.895
H28 0.076 -0.562 0.086 0.563 -0.348 -4.111

COc1ccc([C@@H]2C(=O)OC[C@@H]2CF)cc1:

Energy above the relaxed shape: 0.624 eV

atom Fx Fy Fz x y z
C1 -0.598 -0.198 1.445 0.524 -4.569 -1.241
O2 -0.340 -0.020 -0.787 0.660 -3.929 0.047
C3 0.397 -0.576 0.311 0.221 -2.628 0.118
C4 -0.214 0.583 -0.295 0.375 -2.037 1.385
C5 0.553 -1.503 0.090 -0.002 -0.718 1.571
C6 -0.859 3.525 1.449 -0.486 -0.009 0.489
C7 -1.435 -0.759 1.079 -0.812 1.482 0.737
C8 0.346 -1.370 0.955 -1.784 2.152 -0.253
O9 -0.755 -0.317 -0.545 -2.730 1.666 -0.780
O10 -0.429 1.376 -0.839 -1.429 3.409 -0.411
C11 0.209 1.454 0.782 -0.334 3.748 0.407
C12 2.888 -0.851 1.376 0.328 2.450 0.707
C13 0.711 1.960 0.597 1.321 2.049 -0.390
F14 -1.054 -0.861 -0.016 2.358 3.055 -0.441
C15 0.591 -3.442 -1.744 -0.673 -0.530 -0.727
C16 0.058 2.478 2.673 -0.312 -1.918 -0.941
H17 -0.067 -0.029 0.110 -0.516 -4.606 -1.562
H18 0.809 0.865 -1.024 1.095 -4.072 -1.967
H19 -0.050 -0.161 0.232 0.918 -5.569 -1.138
H20 0.086 -0.402 0.201 0.806 -2.588 2.194
H21 -0.041 0.280 -0.067 0.103 -0.295 2.559
H22 0.574 -0.110 -1.281 -1.330 1.567 1.758
H23 0.197 -0.317 -0.549 -0.713 4.240 1.332
H24 -0.202 -0.338 0.145 0.299 4.469 -0.129
H25 -0.888 0.141 -1.373 0.918 2.461 1.692
H26 -0.086 -0.059 -0.496 0.848 2.036 -1.356
H27 0.132 -0.668 0.127 1.831 1.136 -0.184
H28 -0.145 0.340 -0.050 -1.082 -0.001 -1.565
H29 -0.389 -1.019 -2.504 -0.420 -2.357 -1.849

CO/C=N\C(=O)CN:

Energy above the relaxed shape: 2.463 eV

atom Fx Fy Fz x y z
C1 -1.316 6.642 -5.138 -1.766 0.178 -1.181
O2 -2.075 -0.795 0.255 -0.945 -0.289 -2.272
C3 2.598 1.560 3.963 0.302 -0.562 -2.085
N4 0.143 -0.125 -0.796 1.061 -0.304 -1.067
C5 -1.099 -8.257 -2.390 0.981 0.459 0.127
O6 -0.937 10.073 -0.231 0.764 1.558 0.195
C7 2.067 -7.395 2.312 0.930 -0.333 1.311
N8 -1.344 2.353 -0.311 0.700 0.201 2.609
H9 2.465 -0.981 1.932 -2.823 0.380 -1.742
H10 -0.778 -1.909 -0.790 -1.381 1.279 -0.930
H11 0.055 -2.986 2.895 -1.762 -0.173 -0.246
H12 0.050 -0.891 -1.779 0.841 -0.997 -2.861
H13 -1.060 1.892 -0.299 1.848 -1.087 1.385
H14 0.316 1.731 -0.515 0.232 -1.256 1.227
H15 2.058 -0.420 0.931 -0.249 0.693 2.476
H16 -1.144 -0.494 -0.038 1.429 0.925 2.787